## Reaction thermochemistry, computed (isolated molecules, 298.15 K, ±0.8 kcal/mol)

| reaction | heat of reaction (kcal/mol) |
| --- | --- |
| CC(C)(C)c1cnccc1C=O + [H][H] ⇌ CC(C)(C)c1cnccc1CO | -16.2 |
| CC(C)(CCl)c1cnccc1CO + Cl ⇌ CC(C)(C)c1cnccc1CO + ClCl | 29.4 |
| CC(C)(C)c1c(CO)ccnc1[N+](=O)[O-] + O ⇌ CC(C)(C)c1cnccc1CO + O[N+](=O)[O-] | 22.4 |
| CC(C)(C)c1cnc([N+](=O)[O-])cc1CO + O ⇌ CC(C)(C)c1cnccc1CO + O[N+](=O)[O-] | 29.1 |
| CC(C)C + Cc1cnccc1CO ⇌ CC(C)(C)c1cnccc1CO + C | 2.1 |
| CC + CC(C)c1cnccc1CO ⇌ CC(C)(C)c1cnccc1CO + C | 0.4 |
| CC(C)(C)c1cncc(Cl)c1CO + Cl ⇌ CC(C)(C)c1cnccc1CO + ClCl | 29.3 |
| CC(C)(C)c1cnccc1C(O)Cl + Cl ⇌ CC(C)(C)c1cnccc1CO + ClCl | 32.5 |